Heats of reaction, computed (isolated molecules, 298.15 K, machine-learned potential, ±3 kJ/mol)

reaction: type | ΔH (kJ/mol) | Gibbs energy of reaction (kJ/mol) | log10 K
C#Cc1cccc(C(=O)CS)c1 + C#N (hydrogen cyanide) ⇌ C#Cc1cccc(C(O)(C#N)CS)c1: addition of hydrogen cyanide to the carbonyl group | -46.0 | 3.5 | -0.6
C#Cc1cccc(C(=O)CS)c1 + O[N+](=O)[O-] (nitric acid) ⇌ C#Cc1ccc([N+](=O)[O-])c(C(=O)CS)c1 + O (water): nitration of the aromatic ring with nitric acid | -104.5 | -97.4 | 17.1
C#Cc1cccc(C(=O)CS)c1 + ClCl (chlorine) ⇌ C#Cc1cc(C(=O)CS)ccc1Cl + Cl (hydrogen chloride): chlorination of the aromatic ring | -118.0 | -115.3 | 20.2
C#Cc1cccc(C(=O)CS)c1 + [H][H] (hydrogen) ⇌ C=Cc1cccc(C(=O)CS)c1: hydrogenation of the C#C bond to C=C | -172.4 | -135.7 | 23.8
C#Cc1cccc(C(=O)CS)c1 + O (water) ⇌ C#Cc1cccc(C(O)(O)CS)c1: hydration of the carbonyl group | -31.5 | 19.3 | -3.4
C#Cc1cccc(C(=O)CS)c1 + C (methane) ⇌ C#Cc1cccc(C=O)c1 + CCS: exchange of groups with methane | 29.1 | 19.4 | -3.4
C#Cc1cccc(C(=O)CS)c1 + CO (methanol) ⇌ C#Cc1cccc(C(O)(CS)OC)c1: addition of methanol to the carbonyl group | -50.3 | 6.3 | -1.1
C#Cc1cccc(C(=O)CS)c1 + ClCl (chlorine) ⇌ C#Cc1cccc(C(=O)CS)c1Cl + Cl (hydrogen chloride): chlorination of the aromatic ring | -101.6 | -98.4 | 17.2
CCCC(O)CCC ⇌ CCC=CCCC + O (water): loss of water | 41.8 | -5.5 | 1.0
CCCC(O)CCC + C (methane) ⇌ CC (ethane) + CCCC(O)CC: exchange of groups with methane | 10.8 | 8.0 | -1.4
CCCC(O)CCC + ClCl (chlorine) ⇌ CCCC(O)C(Cl)CC + Cl (hydrogen chloride): chlorination of a saturated carbon | -135.6 | -130.9 | 22.9
CCCC(O)CCC + C (methane) ⇌ CCCC (butane) + CCCCO (1-butanol): exchange of groups with methane | 27.9 | 20.8 | -3.6
CCCC(O)CCC ⇌ CCCC(=O)CCC + [H][H] (hydrogen): loss of hydrogen from the alcohol | 53.6 | 20.7 | -3.6
CCCC(O)CCC + ClCl (chlorine) ⇌ CCCC(O)CC(C)Cl + Cl (hydrogen chloride): chlorination of a saturated carbon | -134.6 | -129.0 | 22.6
O=C1CC(F)CCN1c1ccccc1 + ClCl (chlorine) ⇌ O=C1C(Cl)C(F)CCN1c1ccccc1 + Cl (hydrogen chloride): chlorination of a saturated carbon | -108.2 | -104.6 | 18.3
O=C1CC(F)CCN1c1ccccc1 + O[N+](=O)[O-] (nitric acid) ⇌ O=C1CC(F)CCN1c1ccc([N+](=O)[O-])cc1 + O (water): nitration of the aromatic ring with nitric acid | -129.2 | -122.5 | 21.5
O=C1CC(F)CCN1c1ccccc1 + ClCl (chlorine) ⇌ O=C1CC(F)C(Cl)CN1c1ccccc1 + Cl (hydrogen chloride): chlorination of a saturated carbon | -119.5 | -116.2 | 20.4
O=C1CC(F)CCN1c1ccccc1 + ClCl (chlorine) ⇌ O=C1CC(F)CCN1c1ccccc1Cl + Cl (hydrogen chloride): chlorination of the aromatic ring | -123.3 | -120.7 | 21.1
O=C1CC(F)CCN1c1ccccc1 + ClCl (chlorine) ⇌ O=C1CC(F)CCN1c1cccc(Cl)c1 + Cl (hydrogen chloride): chlorination of the aromatic ring | -122.8 | -119.9 | 21.0
O=C1CC(F)CCN1c1ccccc1 + O[N+](=O)[O-] (nitric acid) ⇌ O=C1CC(F)CCN1c1ccccc1[N+](=O)[O-] + O (water): nitration of the aromatic ring with nitric acid | -116.9 | -108.9 | 19.1
CSc1nc(C=O)c[nH]1 + C#N (hydrogen cyanide) ⇌ CSc1nc(C(O)C#N)c[nH]1: addition of hydrogen cyanide to the carbonyl group | -42.3 | 3.7 | -0.7
CSc1nc(C=O)c[nH]1 + C (methane) ⇌ C=O (formaldehyde) + CSc1nc(C)c[nH]1: exchange of groups with methane | 51.5 | 44.9 | -7.9
CSc1nc(C=O)c[nH]1 + OO (hydrogen peroxide) ⇌ CS(=O)c1nc(C=O)c[nH]1 + O (water): oxidation of the sulfur atom with hydrogen peroxide | -206.6 | -199.6 | 35.0
CSc1nc(C=O)c[nH]1 + O (water) ⇌ CSc1nc(C(O)O)c[nH]1: hydration of the carbonyl group | -13.2 | 33.8 | -5.9
CSc1nc(C=O)c[nH]1 + O[N+](=O)[O-] (nitric acid) ⇌ CSc1nc(C=O)c([N+](=O)[O-])[nH]1 + O (water): nitration of the aromatic ring with nitric acid | -96.1 | -90.3 | 15.8
CSc1nc(C=O)c[nH]1 + ClCl (chlorine) ⇌ O=Cc1c[nH]c(SCCl)n1 + Cl (hydrogen chloride): chlorination of a saturated carbon | -107.5 | -103.8 | 18.2
CSc1nc(C=O)c[nH]1 + CN (methylamine) ⇌ CN=Cc1c[nH]c(SC)n1 + O (water): imine formation with methylamine | -20.1 | -15.3 | 2.7
CSc1nc(C=O)c[nH]1 + ClCl (chlorine) ⇌ CSc1nc(C=O)c(Cl)[nH]1 + Cl (hydrogen chloride): chlorination of the aromatic ring | -102.9 | -100.8 | 17.7